Calculated conformers of O=C(O[C@H]1CCC[C@H]2CNCC[C@H]21)c1nccs1 (gas phase, atoms numbered as in the SMILES, hydrogens last, machine-learned potential, ±0.1 kcal/mol):

conformer: shape, relative energy (kcal/mol)
1: O1-C2-O3-C4 1°; C2-O3-C4-C5 82°; O1-C2-C14-N15 180°; O3 on C4 equatorial; C9 on C8 equatorial; C12 on C13 axial; C7 on C8 axial; C4 on C13 equatorial, 0.00
2: O1-C2-O3-C4 -2°; C2-O3-C4-C5 157°; O1-C2-C14-N15 178°; O3 on C4 equatorial; C9 on C8 equatorial; C12 on C13 axial; C7 on C8 axial; C4 on C13 equatorial, 0.04
3: O1-C2-O3-C4 1°; C2-O3-C4-C5 84°; O1-C2-C14-N15 -179°; O3 on C4 axial; C9 on C8 axial; C12 on C13 equatorial; C7 on C8 equatorial; C4 on C13 axial, 2.47
4: O1-C2-O3-C4 2°; C2-O3-C4-C5 85°; O1-C2-C14-N15 4°; O3 on C4 axial; C9 on C8 axial; C12 on C13 equatorial; C7 on C8 equatorial; C4 on C13 axial, 3.37
5: O1-C2-O3-C4 -2°; C2-O3-C4-C5 -45°; O1-C2-C14-N15 178°; O3 on C4 equatorial; C9 on C8 equatorial; C12 on C13 axial; C7 on C8 axial; C4 on C13 equatorial, 4.75